**Calculated conformers of CC(=O)c1csc([N+](=O)[O-])n1 (gas phase, atoms numbered as in the SMILES, hydrogens last, from a machine-learned potential, ±0.1 kcal/mol)**

{"conformer": "1", "shape": "C1-C2-C4-C5 180°; S6-C7-N8-O9 -179°", "energy_above_the_lowest_kcal_per_mol": 0.00}
{"conformer": "2", "shape": "C1-C2-C4-C5 0°; S6-C7-N8-O9 180°", "energy_above_the_lowest_kcal_per_mol": 4.45}